## Calculated bond dissociation enthalpies of CSc1cc(CO)cc(C(C)C)c1 (gas phase, 298.15 K, ±0.6 kcal/mol)

bond	radicals formed	bond dissociation enthalpy (kcal/mol)
C-S	[CH3] (methyl radical) + CC(C)c1cc([S])cc(CO)c1	67.8
C-S	C[S] + CC(C)c1c[c]cc(CO)c1	86.6
C-C	CSc1c[c]cc(C(C)C)c1 + [CH2]O	99.1
C-O	[CH2]c1cc(SC)cc(C(C)C)c1 + [OH] (hydroxyl radical)	81.5
C-C	CSc1c[c]cc(CO)c1 + C[CH]C (isopropyl radical)	100.9
C-C	C[CH]c1cc(CO)cc(SC)c1 + [CH3] (methyl radical)	76.7
C-H	[CH2]Sc1cc(CO)cc(C(C)C)c1 + [H] (hydrogen atom)	94.1
C-H	CSc1[c]c(CO)cc(C(C)C)c1 + [H] (hydrogen atom)	113.1
C-H	CSc1cc([CH]O)cc(C(C)C)c1 + [H] (hydrogen atom)	83.3
O-H	CSc1cc(C[O])cc(C(C)C)c1 + [H] (hydrogen atom)	105.0
C-H	CSc1cc(CO)[c]c(C(C)C)c1 + [H] (hydrogen atom)	112.7
C-H	CSc1cc(CO)cc([C](C)C)c1 + [H] (hydrogen atom)	87.0
C-H	[CH2]C(C)c1cc(CO)cc(SC)c1 + [H] (hydrogen atom)	101.5
C-H	CSc1[c]c(C(C)C)cc(CO)c1 + [H] (hydrogen atom)	112.9